Calculated proton affinities (gas phase, 298.15 K, machine-learned potential, ±1.9 kJ/mol)

**CNC(=O)NCCN**

ion formed	atom	proton affinity (kJ/mol)
CNC(=O)NCC[NH3+]	N	989.7

**CNC(=O)NCCO**

ion formed	atom	proton affinity (kJ/mol)
CNC(=[OH+])NCCO	O	952.0